Isomers (computed, gas phase, 298.15 K)

C13H18F2N4O4 (±4 kJ/mol):

{"isomer": "CO[C@@]1([C@H](C)c2ncc(C(=O)O)nn2)[C@H](O)CCN1CC(F)F", "enthalpy_above_the_lowest_of_these_kj_per_mol": 0.0}
{"isomer": "C[C@@](F)(CC=O)N1CC[C@H](F)[C@](COc2cnc[nH]2)([N+](=O)[O-])C1", "enthalpy_above_the_lowest_of_these_kj_per_mol": 207.8}
{"isomer": "CC(C)CCc1cc([N+](=O)[O-])c(C(F)(F)CCN)c([N+](=O)[O-])n1", "enthalpy_above_the_lowest_of_these_kj_per_mol": 411.6}

C11H18 (±0.9 kJ/mol):

{"isomer": "C=C[C@@H]1CCCC[C@H]1C1CC1", "enthalpy_above_the_lowest_of_these_kj_per_mol": 0.0}
{"isomer": "C=C[C@@H]1CCCC[C@@H]1C1CC1", "enthalpy_above_the_lowest_of_these_kj_per_mol": 5.4}